# Calculated electron affinities of radicals (isolated molecules, 298.15 K, ±2 kJ/mol)

| radical | anion | electron affinity (kJ/mol) |
| --- | --- | --- |
| [NH]Nc1cc(S)cc(C(F)(F)F)c1 | [NH-]Nc1cc(S)cc(C(F)(F)F)c1 | 110.8 |
| N[N]c1cc(S)cc(C(F)(F)F)c1 | N[N-]c1cc(S)cc(C(F)(F)F)c1 | 176.2 |
| NNc1cc([S])cc(C(F)(F)F)c1 | NNc1cc([S-])cc(C(F)(F)F)c1 | 268.7 |